Calculated reaction energies (isolated molecules, 298.15 K, machine-learned potential, ±0.5 kcal/mol)

reaction	reaction enthalpy (kcal/mol)	Gibbs energy of reaction (kcal/mol)	log10 K
N=CC=CC=O + CN -> CN=CC=CC=N + O	-6.8	-5.5	4.0
N=CC=CC=O + Cl -> N=CC(Cl)CC=O	-9.6	0.8	-0.6
N=CC=CC=O + Br -> N=CC(Br)CC=O	-12.0	-1.6	1.1
N=CC=CC=O + O -> N=CCC(O)C=O	-4.1	6.8	-5.0